Geometry, calculated (gas phase, Å, at the energy minimum):

25
C10H12O3
H -0.7689 -1.1172 -2.4523
C 0.8812 -3.9876 -4.5172
H 1.2602 0.0891 1.5386
H 1.0432 1.6438 3.4705
H 0.9149 -4.8885 -3.9106
C 0.1189 -1.5032 -1.9708
H 0.2807 -4.1438 -5.4055
C -1.7611 3.7605 3.2301
C -0.2956 1.5717 1.8339
H -1.1929 1.9868 1.3885
C 0.1491 2.0481 3.0116
O 0.2370 -2.9299 -3.7994
O 1.8454 -3.1309 -2.2409
H -2.0794 4.5437 3.9099
H 1.4581 -1.4584 -0.3724
C 0.5611 -1.0224 -0.7981
O -0.0263 3.4891 4.8357
H -2.5521 3.0168 3.1345
C 0.3609 0.5132 1.1052
C -0.0933 0.0389 -0.0735
C 0.8432 -2.5951 -2.6474
H 1.8949 -3.6997 -4.7824
C -0.5055 3.1273 3.7768
H -0.9924 0.4642 -0.5068
H -1.5814 4.1836 2.2421

Structure: COC(=O)/C=C/C=C/C=C/C(C)=O

25
C10H12O3
C 3.3606 -4.1104 -1.8982
O -2.6813 3.7520 1.6059
C -0.6783 1.0557 0.3879
H 3.5260 -4.8297 -1.0955
C -1.6828 1.7716 0.9188
C -2.6630 5.1764 1.7404
H -3.5851 5.4330 2.2486
H -1.8007 5.4894 2.3229
H 2.8478 -4.6380 -2.7034
H 4.3106 -3.7265 -2.2544
H -2.6189 5.6464 0.7613
H -1.6008 -0.8949 0.6065
H 0.2019 1.5824 0.0373
O -0.6591 3.9116 0.6349
O 2.8916 -1.8201 -1.4562
C 0.3110 -1.0928 -0.2642
C -0.7099 -0.3804 0.2601
H -2.5853 1.3049 1.2887
H 1.2058 -0.5971 -0.6113
C 1.1781 -3.3642 -0.8681
H -0.6845 -2.9804 -0.0197
C -1.5848 3.2390 1.0187
C 0.2371 -2.5308 -0.3754
H 0.9606 -4.4247 -0.8807
C 2.5033 -2.9725 -1.4050

Structure: COC(=O)/C=C/C=C/C=C\C(C)=O

25
C10H12O3
H -2.0068 0.3789 -2.1668
O 2.6654 -0.6603 -1.2593
C -2.2705 0.5249 -0.0948
H 0.4268 -0.0913 -0.2759
C -1.5226 0.3083 -1.2004
C -0.7283 0.3294 4.0509
H -0.5981 0.3380 5.1279
H -0.7547 0.2350 1.4433
C -2.6026 0.6973 2.3237
O 2.5256 -0.7306 -3.5025
H 4.1002 -1.9749 -2.9744
H 0.1215 -0.1732 -3.3167
H -3.6500 0.9342 2.1797
C 2.0161 -0.5567 -2.2719
C 3.9197 -1.0545 -3.5229
H -0.4598 -0.6510 3.6577
O -2.9752 0.8734 4.6177
C 0.5793 -0.2294 -2.3390
C -0.1148 -0.0145 -1.2103
C -2.1673 0.6516 3.7343
H 4.1758 -1.1733 -4.5690
H -0.0621 1.0621 3.5959
H 4.4990 -0.2530 -3.0724
H -3.3197 0.7606 -0.2250
C -1.7969 0.4694 1.2702

Structure: COC(=O)/C=C/C=C\C=C\C(C)=O

23
C9H9F3O2
F -0.7046 -1.1684 6.0090
C 0.2247 -0.4762 5.3344
H 0.7009 0.3441 -5.8249
C 0.0877 -0.1032 2.8827
H -1.0183 -0.0749 -5.7706
H 0.4038 -1.5733 1.3126
H 0.2491 -1.1698 -1.1140
H -0.2952 1.3378 0.6582
C -0.2935 0.7144 -5.5905
H -0.1586 0.9345 3.0706
C 0.1628 -0.5334 1.5042
O 0.1360 -0.9735 -3.6381
C -0.1127 0.1672 -3.3318
C 0.0151 -0.1309 -0.9101
C -0.0545 0.2977 0.4660
H 0.5535 -1.9669 3.7838
C -0.1967 0.6862 -1.9535
H -0.4330 1.7332 -1.8252
O -0.3542 1.1411 -4.2255
H -0.5258 1.5926 -6.1811
C 0.3053 -0.9227 3.9168
F -0.0792 0.8184 5.4547
F 1.3875 -0.6740 5.9721

Structure: COC(=O)/C=C/C=C/C=C/C(F)(F)F